Bonds broken and formed (calculated, gas phase, 298.15 K, bond dissociation enthalpies in kcal/mol, ±0.5 kcal/mol)

CNc1ncccn1 + ClCl (chlorine) -> ClCNc1ncccn1 + Cl (hydrogen chloride)
Broken: C-H in CNc1ncccn1 91.9, Cl-Cl in ClCl (chlorine) 57.8
Formed: C-Cl in ClCNc1ncccn1 77.9, H-Cl in Cl (hydrogen chloride) 103.0
ΔH = 149.7 - 180.9 = -31.2 kcal/mol

CNc1ncco1 + O (water) -> CO (methanol) + Nc1ncco1
Broken: C-N in CNc1ncco1 70.5, O-H in O (water) 118.6
Formed: C-O in CO (methanol) 91.8, N-H in Nc1ncco1 88.6
ΔH = 189.1 - 180.4 = 8.7 kcal/mol

CNc1ncn[nH]1 + Br (hydrogen bromide) -> Brc1ncn[nH]1 + CN (methylamine)
Broken: C-N in CNc1ncn[nH]1 109.1, Br-H in Br (hydrogen bromide) 87.2
Formed: C-Br in Brc1ncn[nH]1 84.4, N-H in CN (methylamine) 99.5
ΔH = 196.3 - 183.9 = 12.4 kcal/mol